# Tautomers, calculated (gas phase, 298.15 K, ±0.2 to 0.7 kcal/mol)

tautomer A: tautomer B | ΔH (A to B) (kcal/mol) | ΔG (A to B) (kcal/mol) | B at equilibrium (%)
- CC=NC(=O)C[SiH3]: CC=NC(O)=C[SiH3] | 12.8 | 13.4 | <1
- Cc1ccc(PCC=O)cc1: Cc1ccc(PC=CO)cc1 | 6.1 | 6.5 | <1
- N=CCF: NC=CF | 0.6 | 0.5 | 31
- O=C(O)C1CCN(C2CC2)CC1: OC(O)=C1CCN(C2CC2)CC1 | 25.8 | 25.2 | <1
- Nc1ccc(CC(=S)OCCCl)cc1: Nc1ccc(C=C(S)OCCCl)cc1 | 12.8 | 11.8 | <1
- CC(C)(C)c1cc(C(F)(F)F)[nH]n1: CC(C)(C)c1cc(C(F)(F)F)n[nH]1 | -1.2 | -1.2 | 88
- CC(=O)Oc1ccc2ccc(C#N)nc2c1: C=C(O)Oc1ccc2ccc(C#N)nc2c1 | 24.8 | 25.3 | <1
- CC(C)(Cl)CC(N)=O: CC(C)(Cl)C=C(N)O | 21.7 | 22.0 | <1
- CC(C)(Cl)CC(N)=O: CC(C)(Cl)CC(=N)O | 12.4 | 12.6 | <1